**Computed bonds broken and formed (gas phase, 298.15 K, bond dissociation enthalpies in kJ/mol, ±1.9 kJ/mol)**

O=CC1CNCN1 + hydrogen chloride, Cl → O=CCl + C1CNCN1: ΔH 25 kJ/mol
  broken: C-C in O=CC1CNCN1 327, Cl-H in hydrogen chloride, Cl 431
  formed: C-Cl in O=CCl 347, C-H in C1CNCN1 386